# Reaction enthalpies from bond strengths, computed (isolated molecules, 298.15 K, bond dissociation enthalpies in kJ/mol, ±2 kJ/mol)

Cc1cc(F)ns1 + chloromethane (CCl) → methane (C) + Cc1snc(F)c1Cl; broken H-C in Cc1cc(F)ns1 492.8, C-Cl in chloromethane (CCl) 349.7; formed H-C in methane (C) 438.0, C-Cl in Cc1snc(F)c1Cl 413.0; ΔH 842.5 - 851.0 = -8.5 kJ/mol

Cc1cc[nH]c1 + water (O) → methanol (CO) + pyrrole (c1cc[nH]c1); broken C-C in Cc1cc[nH]c1 456.6, O-H in water (O) 496.4; formed C-O in methanol (CO) 384.1, C-H in pyrrole (c1cc[nH]c1) 499.3; ΔH 953.0 - 883.4 = 69.6 kJ/mol

Cc1ccc(NN)nc1 + chloromethane (CCl) → methane (C) + NNc1ccc(CCl)cn1; broken H-C in Cc1ccc(NN)nc1 372.7, C-Cl in chloromethane (CCl) 349.7; formed H-C in methane (C) 438.0, C-Cl in NNc1ccc(CCl)cn1 299.1; ΔH 722.4 - 737.1 = -14.7 kJ/mol

Cc1ccc(NO)nc1 + chlorine (ClCl) → hydrogen chloride (Cl) + Cc1cnc(NO)c(Cl)c1; broken H-C in Cc1ccc(NO)nc1 476.9, Cl-Cl in chlorine (ClCl) 242.0; formed H-Cl in hydrogen chloride (Cl) 431.1, C-Cl in Cc1cnc(NO)c(Cl)c1 405.3; ΔH 718.9 - 836.4 = -117.5 kJ/mol

Cc1cccc(NN)c1 + chloromethane (CCl) → CCc1cccc(NN)c1 + hydrogen chloride (Cl); broken C-H in Cc1cccc(NN)c1 374.2, C-Cl in chloromethane (CCl) 349.7; formed C-C in CCc1cccc(NN)c1 323.7, H-Cl in hydrogen chloride (Cl) 431.1; ΔH 723.9 - 754.8 = -30.9 kJ/mol

Cc1ccccc1NN + hydrogen sulfide (S) → NNc1ccccc1S + methane (C); broken C-C in Cc1ccccc1NN 433.2, S-H in hydrogen sulfide (S) 380.5; formed C-S in NNc1ccccc1S 374.4, C-H in methane (C) 438.0; ΔH 813.7 - 812.4 = 1.3 kJ/mol

Cc1ccnnc1 + chloromethane (CCl) → methane (C) + ClCc1ccnnc1; broken H-C in Cc1ccnnc1 378.8, C-Cl in chloromethane (CCl) 349.7; formed H-C in methane (C) 438.0, C-Cl in ClCc1ccnnc1 295.0; ΔH 728.5 - 733.0 = -4.5 kJ/mol

Cc1ccnnn1 + hydrogen fluoride (F) → Cc1nnncc1F + hydrogen ([H][H]); broken C-H in Cc1ccnnn1 463.0, F-H in hydrogen fluoride (F) 570.3; formed C-F in Cc1nnncc1F 512.3, H-H in hydrogen ([H][H]) 435.4; ΔH 1033.3 - 947.7 = 85.6 kJ/mol